## Bonds broken and formed (calculated, isolated molecules, 298.15 K, bond dissociation enthalpies in kJ/mol, from a machine-learned potential, ±3 kJ/mol)

CC(=O)Nc1nc2ccc(F)cc2[nH]1 + chlorine (ClCl) -> CC(=O)Nc1nc2c(Cl)cc(F)cc2[nH]1 + hydrogen chloride (Cl)
Broken: C-H in CC(=O)Nc1nc2ccc(F)cc2[nH]1 480.2, Cl-Cl in chlorine (ClCl) 242.0
Formed: C-Cl in CC(=O)Nc1nc2c(Cl)cc(F)cc2[nH]1 407.8, H-Cl in hydrogen chloride (Cl) 431.1
ΔH = 722.2 - 838.9 = -116.7 kJ/mol